Heats of reaction (calculated, isolated molecules, 298.15 K, from a machine-learned potential, ±3 kJ/mol)

{"reaction": "C=CCC=COC(C=C)c1ccc(F)cc1 + Cl -> C=CCCC(Cl)OC(C=C)c1ccc(F)cc1", "reaction_enthalpy_kj_per_mol": -71, "gibbs_energy_of_reaction_kj_per_mol": -28}
{"reaction": "CNCC(=O)N(C)C1CNCS1 + C -> CC(=O)N(C)C1CNCS1 + CNC", "reaction_enthalpy_kj_per_mol": 20, "gibbs_energy_of_reaction_kj_per_mol": 8}